## Bond dissociation enthalpies of Nc1nc2ccc(-c3ccccc3)cc2[nH]1 (calculated, gas phase, 298.15 K, ±3 kJ/mol)

{"bond": "C-N", "radicals_formed": "[NH2] + [c]1nc2ccc(-c3ccccc3)cc2[nH]1", "bond_dissociation_enthalpy_kj_per_mol": 467}
{"bond": "C-C", "radicals_formed": "Nc1nc2cc[c]cc2[nH]1 + [c]1ccccc1", "bond_dissociation_enthalpy_kj_per_mol": 495}
{"bond": "N-H", "radicals_formed": "[NH]c1nc2ccc(-c3ccccc3)cc2[nH]1 + [H]", "bond_dissociation_enthalpy_kj_per_mol": 361}
{"bond": "C-H", "radicals_formed": "Nc1nc2[c]cc(-c3ccccc3)cc2[nH]1 + [H]", "bond_dissociation_enthalpy_kj_per_mol": 478}
{"bond": "C-H", "radicals_formed": "Nc1nc2c[c]c(-c3ccccc3)cc2[nH]1 + [H]", "bond_dissociation_enthalpy_kj_per_mol": 472}
{"bond": "C-H", "radicals_formed": "Nc1nc2ccc(-c3[c]cccc3)cc2[nH]1 + [H]", "bond_dissociation_enthalpy_kj_per_mol": 469}
{"bond": "C-H", "radicals_formed": "Nc1nc2ccc(-c3c[c]ccc3)cc2[nH]1 + [H]", "bond_dissociation_enthalpy_kj_per_mol": 470}
{"bond": "C-H", "radicals_formed": "Nc1nc2ccc(-c3cc[c]cc3)cc2[nH]1 + [H]", "bond_dissociation_enthalpy_kj_per_mol": 472}
{"bond": "C-H", "radicals_formed": "Nc1nc2ccc(-c3ccccc3)[c]c2[nH]1 + [H]", "bond_dissociation_enthalpy_kj_per_mol": 474}
{"bond": "N-H", "radicals_formed": "NC1=Nc2ccc(-c3ccccc3)cc2[N]1 + [H]", "bond_dissociation_enthalpy_kj_per_mol": 360}